**Geometry, computed (gas phase, Å, at the energy minimum)**

27
C12H12F2O
H -2.015 3.280 -0.828
C -0.660 -3.689 -0.546
C 0.691 -2.446 1.177
H -0.063 -3.926 -1.427
C 1.148 -1.259 1.741
C -0.135 0.004 0.144
C -0.179 -2.418 0.095
C -1.363 1.322 -1.410
C 0.742 -0.033 1.240
H -0.624 3.270 -1.916
O -0.487 1.235 -0.293
H -0.584 -4.527 0.144
H -1.270 -1.166 -1.255
C -0.589 -1.184 -0.417
H -2.307 0.826 -1.172
C 1.991 2.113 0.958
H 1.823 -1.284 2.583
H -1.698 -3.599 -0.865
H 1.013 -3.394 1.585
F 0.160 1.954 2.356
C 1.220 1.252 1.865
F 2.005 0.970 2.943
H 3.247 3.395 -0.423
C 2.660 2.790 0.223
C -1.573 2.788 -1.691
H -2.239 2.910 -2.544
H -0.913 0.815 -2.268

Structure: C#CC(F)(F)c1ccc(C)cc1OCC